**Proton affinities, computed (isolated molecules, 298.15 K, ±0.02 eV)**

NCc1ncc(N)cn1:

{"ion_formed": "NCc1ncc(N)c[nH+]1", "atom": "N", "proton_affinity_ev": 10.051}
{"ion_formed": "Nc1cnc(C[NH3+])nc1", "atom": "N", "proton_affinity_ev": 9.937}
{"ion_formed": "NCc1ncc([NH3+])cn1", "atom": "N", "proton_affinity_ev": 8.628}

NCc1ncc(O)cn1:

{"ion_formed": "NCc1ncc(O)c[nH+]1", "atom": "N", "proton_affinity_ev": 9.838}
{"ion_formed": "[NH3+]Cc1ncc(O)cn1", "atom": "N", "proton_affinity_ev": 9.788}
{"ion_formed": "NCc1ncc([OH2+])cn1", "atom": "O", "proton_affinity_ev": 7.185}

NCc1ncc([N+](=O)[O-])cn1:

{"ion_formed": "[NH3+]Cc1ncc([N+](=O)[O-])cn1", "atom": "N", "proton_affinity_ev": 9.354}
{"ion_formed": "NCc1ncc([N+](=O)[O-])c[nH+]1", "atom": "N", "proton_affinity_ev": 9.281}

Nc1cnc(Br)nc1:

{"ion_formed": "Nc1cnc(Br)[nH+]c1", "atom": "N", "proton_affinity_ev": 9.319}
{"ion_formed": "[NH3+]c1cnc(Br)nc1", "atom": "N", "proton_affinity_ev": 8.383}

Nc1cnc(F)nc1:

{"ion_formed": "Nc1cnc(F)[nH+]c1", "atom": "N", "proton_affinity_ev": 9.084}
{"ion_formed": "[NH3+]c1cnc(F)nc1", "atom": "N", "proton_affinity_ev": 8.369}